Isomers (computed, isolated molecules, 298.15 K)

**C5H10ClNO (±0.4 kcal/mol)**

isomer: ΔH relative to the lowest isomer listed (kcal/mol)
NC[C@H]1CO[C@H](Cl)C1: 0.0
CO[C@]1(Cl)CCCN1: 0.4
NC[C@H]1C[C@H](Cl)CO1: 1.5

**C11H18O2 (±0.6 kcal/mol)**

O=C(O)[C@H]1CC[C@@H]2CCCC[C@H]2C1: 0.0
O=C(O)[C@H](CC1CCC1)C1CCC1: 50.3

**C6H6ClN3O4 (±0.2 kcal/mol)**

O=[N+]([O-])c1nc(Cl)c([C@H](O)[C@H]2CO2)[nH]1: 0.0
O=[N+]([O-])c1nc(Cl)c([C@H](O)[C@@H]2CO2)[nH]1: 0.5

**C7H3F3N2 (±0.5 kcal/mol)**

C#Cc1cnc(C(F)(F)F)nc1: 0.0
C#Cc1ccnc(C(F)(F)F)n1: 0.8
C#Cc1ncc(C(F)(F)F)cn1: 1.3
C#Cc1ccc(C(F)(F)F)nn1: 22.4

**C7H9ClO3 (±0.2 kcal/mol)**

C=CO[C@H](/C=C/CCl)C(=O)O: 0.0
C=CO[C@H](/C=C\CCl)C(=O)O: 0.5

**C9H7F3O (±0.6 kcal/mol)**

C=Cc1ccccc1OC(F)(F)F: 0.0
FC(F)(F)O[C@H]1C=CC2=CC=C[C@@H]21: 22.4

**C5H6F3N3O (±0.5 kcal/mol)**

OCCc1n[nH]c(C(F)(F)F)n1: 0.0
OCCc1ncnn1C(F)(F)F: 3.2
CCOc1ncnn1C(F)(F)F: 8.8

**C11H19NO2 (±0.2 kcal/mol)**

CC(=O)NCC(=O)/C=C/CC(C)(C)C: 0.0
CC(=O)NCC(=O)/C=C\CC(C)(C)C: 2.0